Electron affinities of radicals, computed (gas phase, 298.15 K, from a machine-learned potential, ±1.9 kJ/mol)

| radical | anion | electron affinity (kJ/mol) |
| --- | --- | --- |
| C=C(C=CBr)C([O])=O | C=C(C=CBr)C(=O)[O-] | 372 |
| Cc1nc(C([O])=O)cs1 | Cc1nc(C(=O)[O-])cs1 | 345 |
| CN=C[CH]C#N | CN=C[CH-]C#N | 223 |
| [NH]CCNCC=O | [NH-]CCNCC=O | 123 |
| NCC[N]CC=O | NCC[N-]CC=O | 151 |
| NCCN[CH]C=O | NCCN[CH-]C=O | 136 |
| [CH2]C(=O)NCNC(C)=O | [CH2-]C(=O)NCNC(C)=O | 187 |
| CC(=O)[N]CNC(C)=O | CC(=O)[N-]CNC(C)=O | 305 |
| [O]B(O)C=C=O | O=C=CB([O-])O | 326 |
| N#C[C](O)CB(O)O | N#C[C-](O)CB(O)O | 129 |
| N#CC([O])CB(O)O | N#CC([O-])CB(O)O | 348 |
| N#CC(O)CB([O])O | N#CC(O)CB([O-])O | 362 |